## Conformers (computed, isolated molecules, atoms numbered as in the SMILES, hydrogens last, ±0.1 kcal/mol)

### C[Si](C)(C)COCc1ccc(C(F)(F)F)cc1

conformer: shape | energy above the lowest (kcal/mol)
- 1: C1-Si2-C5-O6 -179°; Si2-C5-O6-C7 173°; C5-O6-C7-C8 -70°; O6-C7-C8-C9 -39°; C10-C11-C12-F13 -42° | 0.00
- 2: C1-Si2-C5-O6 -59°; Si2-C5-O6-C7 179°; C5-O6-C7-C8 179°; O6-C7-C8-C9 169°; C10-C11-C12-F13 -147° | 0.51
- 3: C1-Si2-C5-O6 179°; Si2-C5-O6-C7 177°; C5-O6-C7-C8 179°; O6-C7-C8-C9 154°; C10-C11-C12-F13 29° | 0.56
- 4: C1-Si2-C5-O6 179°; Si2-C5-O6-C7 95°; C5-O6-C7-C8 72°; O6-C7-C8-C9 31°; C10-C11-C12-F13 156° | 2.45
- 5: C1-Si2-C5-O6 61°; Si2-C5-O6-C7 -101°; C5-O6-C7-C8 177°; O6-C7-C8-C9 179°; C10-C11-C12-F13 -161° | 2.71

### C[Si](C)(C)COCc1cccs1

- 1: C1-Si2-C5-O6 62°; Si2-C5-O6-C7 -174°; C5-O6-C7-C8 67°; O6-C7-C8-C9 -129° | 0.00
- 2: C1-Si2-C5-O6 -56°; Si2-C5-O6-C7 -170°; C5-O6-C7-C8 68°; O6-C7-C8-C9 -131° | 0.04
- 3: C1-Si2-C5-O6 -60°; Si2-C5-O6-C7 174°; C5-O6-C7-C8 -68°; O6-C7-C8-C9 -52° | 0.88
- 4: C1-Si2-C5-O6 -56°; Si2-C5-O6-C7 179°; C5-O6-C7-C8 -176°; O6-C7-C8-C9 -126° | 0.98
- 5: C1-Si2-C5-O6 60°; Si2-C5-O6-C7 -179°; C5-O6-C7-C8 -176°; O6-C7-C8-C9 24° | 1.91

### Cc1ccc(COCB(O)O)cc1

- 1: C4-C5-C6-O7 -118°; C5-C6-O7-C8 65°; C6-O7-C8-B9 176°; O7-C8-B9-O10 -180°; C8-B9-O10-H23 180°; hydrogen bond O11-H···O7 2.14 Å | 0.00
- 2: C4-C5-C6-O7 117°; C5-C6-O7-C8 -66°; C6-O7-C8-B9 -178°; O7-C8-B9-O10 -180°; C8-B9-O10-H23 -180°; hydrogen bond O11-H···O7 2.14 Å | 0.00
- 3: C4-C5-C6-O7 89°; C5-C6-O7-C8 -180°; C6-O7-C8-B9 -180°; O7-C8-B9-O10 179°; C8-B9-O10-H23 0°; hydrogen bond O11-H···O7 2.13 Å | 2.97
- 4: C4-C5-C6-O7 -47°; C5-C6-O7-C8 -68°; C6-O7-C8-B9 179°; O7-C8-B9-O10 177°; C8-B9-O10-H23 179° | 7.45
- 5: C4-C5-C6-O7 102°; C5-C6-O7-C8 -67°; C6-O7-C8-B9 81°; O7-C8-B9-O10 -151°; C8-B9-O10-H23 -174° | 8.28

### Cc1ccc(COCC(=O)O)cc1

- 1: C4-C5-C6-O7 -126°; C5-C6-O7-C8 62°; C6-O7-C8-C9 73°; O7-C8-C9-O10 -4°; C8-C9-O11-H23 180° | 0.00
- 2: C4-C5-C6-O7 -57°; C5-C6-O7-C8 -65°; C6-O7-C8-C9 176°; O7-C8-C9-O10 178°; C8-C9-O11-H23 1°; hydrogen bond O11-H···O7 1.91 Å | 0.06
- 3: C4-C5-C6-O7 -79°; C5-C6-O7-C8 180°; C6-O7-C8-C9 -179°; O7-C8-C9-O10 -180°; C8-C9-O11-H23 0°; hydrogen bond O11-H···O7 1.91 Å | 0.67
- 4: C4-C5-C6-O7 -116°; C5-C6-O7-C8 -164°; C6-O7-C8-C9 77°; O7-C8-C9-O10 0°; C8-C9-O11-H23 -179° | 0.70
- 5: C4-C5-C6-O7 -69°; C5-C6-O7-C8 175°; C6-O7-C8-C9 -76°; O7-C8-C9-O10 1°; C8-C9-O11-H23 180° | 0.78

### Cc1ccc(COCP(C)C)cc1

- 1: C4-C5-C6-O7 53°; C5-C6-O7-C8 68°; C6-O7-C8-P9 -172°; O7-C8-P9-C10 -49° | 0.00
- 2: C4-C5-C6-O7 -119°; C5-C6-O7-C8 -177°; C6-O7-C8-P9 180°; O7-C8-P9-C10 50° | 0.77
- 3: C4-C5-C6-O7 -130°; C5-C6-O7-C8 69°; C6-O7-C8-P9 -176°; O7-C8-P9-C10 175° | 1.41
- 4: C4-C5-C6-O7 131°; C5-C6-O7-C8 -69°; C6-O7-C8-P9 176°; O7-C8-P9-C10 -74° | 1.41

### Cc1ccc(COCc2ccc(N)cc2)cc1

- 1: C4-C5-C6-O7 -54°; C5-C6-O7-C8 -62°; C6-O7-C8-C9 -61°; O7-C8-C9-C10 -59°; C11-C12-N13-H29 -156° | 0.00
- 2: C4-C5-C6-O7 -126°; C5-C6-O7-C8 63°; C6-O7-C8-C9 61°; O7-C8-C9-C10 -120°; C11-C12-N13-H29 156° | 0.04
- 3: C4-C5-C6-O7 -135°; C5-C6-O7-C8 70°; C6-O7-C8-C9 -172°; O7-C8-C9-C10 -93°; C11-C12-N13-H29 156° | 1.35
- 4: C4-C5-C6-O7 -39°; C5-C6-O7-C8 175°; C6-O7-C8-C9 66°; O7-C8-C9-C10 52°; C11-C12-N13-H29 156° | 1.40
- 5: C4-C5-C6-O7 133°; C5-C6-O7-C8 178°; C6-O7-C8-C9 67°; O7-C8-C9-C10 -134°; C11-C12-N13-H29 -27° | 1.43